# Calculated bond lengths and angles (gas phase, atoms numbered as in the SMILES, hydrogens last)

## C=CC[C@@H]1C=C[C@H](c2cccs2)C=C1

{"bond": "C1=C2", "length_angstrom": 1.332}
{"bond": "C2-C3", "length_angstrom": 1.496}
{"bond": "C3-C4", "length_angstrom": 1.545}
{"bond": "C4-C5", "length_angstrom": 1.498}
{"bond": "C5=C6", "length_angstrom": 1.332}
{"bond": "C6-C7", "length_angstrom": 1.504}
{"bond": "C7-C8", "length_angstrom": 1.507}
{"bond": "C8:C9", "length_angstrom": 1.367}
{"bond": "C9:C10", "length_angstrom": 1.423}
{"bond": "C10:C11", "length_angstrom": 1.364}
{"bond": "C11:S12", "length_angstrom": 1.713}
{"bond": "C7-C13", "length_angstrom": 1.504}
{"bond": "C13=C14", "length_angstrom": 1.332}
{"bond": "C14-C4", "length_angstrom": 1.498}
{"bond": "S12:C8", "length_angstrom": 1.723}
{"bond": "C1-H15", "length_angstrom": 1.083}
{"bond": "C1-H16", "length_angstrom": 1.080}
{"bond": "C2-H17", "length_angstrom": 1.085}
{"bond": "C3-H18", "length_angstrom": 1.092}
{"bond": "C3-H19", "length_angstrom": 1.094}
{"bond": "C4-H20", "length_angstrom": 1.097}
{"bond": "C5-H21", "length_angstrom": 1.084}
{"bond": "C6-H22", "length_angstrom": 1.083}
{"bond": "C7-H23", "length_angstrom": 1.097}
{"bond": "C9-H24", "length_angstrom": 1.080}
{"bond": "C10-H25", "length_angstrom": 1.079}
{"bond": "C11-H26", "length_angstrom": 1.077}
{"bond": "C13-H27", "length_angstrom": 1.083}
{"bond": "C14-H28", "length_angstrom": 1.085}

{"angle": "C1-C2-C3", "value_degrees": 124.3}
{"angle": "C2-C3-C4", "value_degrees": 112.9}
{"angle": "C3-C4-C5", "value_degrees": 111.1}
{"angle": "C3-C4-C14", "value_degrees": 111.2}
{"angle": "C5-C4-C14", "value_degrees": 111.9}
{"angle": "C4-C5-C6", "value_degrees": 124.3}
{"angle": "C5-C6-C7", "value_degrees": 123.8}
{"angle": "C6-C7-C8", "value_degrees": 111.5}
{"angle": "C6-C7-C13", "value_degrees": 111.9}
{"angle": "C8-C7-C13", "value_degrees": 111.2}
{"angle": "C7-C8-C9", "value_degrees": 127.8}
{"angle": "C7-C8-S12", "value_degrees": 121.4}
{"angle": "C9-C8-S12", "value_degrees": 110.8}
{"angle": "C8-C9-C10", "value_degrees": 113.1}

## C=CC[C@@H]1C=C[C@@H](c2cccs2)C=C1

{"bond": "C1=C2", "length_angstrom": 1.332}
{"bond": "C2-C3", "length_angstrom": 1.496}
{"bond": "C3-C4", "length_angstrom": 1.544}
{"bond": "C4-C5", "length_angstrom": 1.498}
{"bond": "C5=C6", "length_angstrom": 1.332}
{"bond": "C6-C7", "length_angstrom": 1.504}
{"bond": "C7-C8", "length_angstrom": 1.507}
{"bond": "C8:C9", "length_angstrom": 1.367}
{"bond": "C9:C10", "length_angstrom": 1.423}
{"bond": "C10:C11", "length_angstrom": 1.365}
{"bond": "C11:S12", "length_angstrom": 1.713}
{"bond": "C7-C13", "length_angstrom": 1.504}
{"bond": "C13=C14", "length_angstrom": 1.333}
{"bond": "C14-C4", "length_angstrom": 1.498}
{"bond": "S12:C8", "length_angstrom": 1.722}
{"bond": "C1-H15", "length_angstrom": 1.082}
{"bond": "C1-H16", "length_angstrom": 1.080}
{"bond": "C2-H17", "length_angstrom": 1.086}
{"bond": "C3-H18", "length_angstrom": 1.094}
{"bond": "C3-H19", "length_angstrom": 1.092}
{"bond": "C4-H20", "length_angstrom": 1.098}
{"bond": "C5-H21", "length_angstrom": 1.084}
{"bond": "C6-H22", "length_angstrom": 1.083}
{"bond": "C7-H23", "length_angstrom": 1.096}
{"bond": "C9-H24", "length_angstrom": 1.080}
{"bond": "C10-H25", "length_angstrom": 1.079}
{"bond": "C11-H26", "length_angstrom": 1.077}
{"bond": "C13-H27", "length_angstrom": 1.083}
{"bond": "C14-H28", "length_angstrom": 1.083}

{"angle": "C1-C2-C3", "value_degrees": 124.6}
{"angle": "C2-C3-C4", "value_degrees": 112.8}
{"angle": "C3-C4-C5", "value_degrees": 110.2}
{"angle": "C3-C4-C14", "value_degrees": 111.1}
{"angle": "C5-C4-C14", "value_degrees": 111.9}
{"angle": "C4-C5-C6", "value_degrees": 124.3}
{"angle": "C5-C6-C7", "value_degrees": 123.8}
{"angle": "C6-C7-C8", "value_degrees": 111.2}
{"angle": "C6-C7-C13", "value_degrees": 111.8}
{"angle": "C8-C7-C13", "value_degrees": 111.2}
{"angle": "C7-C8-C9", "value_degrees": 128.1}
{"angle": "C7-C8-S12", "value_degrees": 121.1}
{"angle": "C9-C8-S12", "value_degrees": 110.8}
{"angle": "C8-C9-C10", "value_degrees": 113.1}